# Computed conformers (isolated molecules, atoms numbered as in the SMILES, hydrogens last, machine-learned potential, ±0.4 kJ/mol)

## C(=C\n1cnnc1)/Cc1cncnc1

conformer: shape | energy above the lowest (kJ/mol)
1: C1-C2-N3-C4 0°; C2-C1-C8-C9 0°; C1-C8-C9-C10 89° | 0.0
2: C1-C2-N3-C4 -176°; C2-C1-C8-C9 -117°; C1-C8-C9-C10 57° | 1.4
3: C1-C2-N3-C4 -1°; C2-C1-C8-C9 120°; C1-C8-C9-C10 102° | 1.8

## CCC[C@@H](C)CC(F)(F)F

1: C1-C2-C3-C4 175°; C2-C3-C4-C5 63°; C3-C4-C6-C7 171°; C4-C6-C7-F8 71° | 0.0
2: C1-C2-C3-C4 -174°; C2-C3-C4-C5 173°; C3-C4-C6-C7 176°; C4-C6-C7-F8 -168° | 0.1
3: C1-C2-C3-C4 179°; C2-C3-C4-C5 -66°; C3-C4-C6-C7 61°; C4-C6-C7-F8 50° | 0.8
4: C1-C2-C3-C4 173°; C2-C3-C4-C5 57°; C3-C4-C6-C7 64°; C4-C6-C7-F8 -73° | 0.8
5: C1-C2-C3-C4 178°; C2-C3-C4-C5 -63°; C3-C4-C6-C7 166°; C4-C6-C7-F8 -52° | 1.9

## CC(=O)[C@@H]1C[C@@H](C2CC2)CCC1=O

1: C1-C2-C4-C5 176°; C5-C6-C7-C8 -83° | 0.0
2: C1-C2-C4-C5 -173°; C5-C6-C7-C8 -84° | 0.2
3: C1-C2-C4-C5 -98°; C5-C6-C7-C8 -84° | 3.3
4: C1-C2-C4-C5 -174°; C5-C6-C7-C8 152° | 8.2
5: C1-C2-C4-C5 -172°; C5-C6-C7-C8 45° | 9.2

## CC(=O)[C@@H]1C[C@H](C2CC2)CCC1=O

1: C1-C2-C4-C5 -165°; C5-C6-C7-C8 83° | 0.0
2: C1-C2-C4-C5 52°; C5-C6-C7-C8 154° | 3.2
3: C1-C2-C4-C5 72°; C5-C6-C7-C8 83° | 4.4
4: C1-C2-C4-C5 -165°; C5-C6-C7-C8 36° | 6.6